Calculated electron affinities of radicals (gas phase, 298.15 K, ±0.02 eV)

radical,anion,electron affinity (eV)
C=CCCC(C=C)C[NH],C=CCCC(C=C)C[NH-],0.962
CC(C)(C)CC#CC[NH],CC(C)(C)CC#CC[NH-],0.988
[CH2]C(=O)OC(=C)C1CC1,C=C(OC([CH2-])=O)C1CC1,2.013
[CH2]S(=O)(=O)C(C)(N)O,[CH2-]S(=O)(=O)C(C)(N)O,2.462
[NH]C(=O)c1ncsn1,[NH-]C(=O)c1ncsn1,3.154